Conformers (calculated, isolated molecules, atoms numbered as in the SMILES, hydrogens last, from a machine-learned potential, ±0.004 eV):

Cc1ccc(CC(=O)NO)cc1

| conformer | shape | ΔE (eV) |
| --- | --- | --- |
| 1 | C4-C5-C6-C7 -92°; C5-C6-C7-O8 -171°; C6-C7-N9-O10 -173°; C7-N9-O10-H21 -5°; hydrogen bond O10-H···O8 1.94 Å | 0.000 |
| 2 | C4-C5-C6-C7 -110°; C5-C6-C7-O8 -95°; C6-C7-N9-O10 -168°; C7-N9-O10-H21 -5°; hydrogen bond O10-H···O8 1.95 Å | 0.054 |
| 3 | C4-C5-C6-C7 -114°; C5-C6-C7-O8 -68°; C6-C7-N9-O10 173°; C7-N9-O10-H21 5°; hydrogen bond O10-H···O8 1.94 Å | 0.070 |
| 4 | C4-C5-C6-C7 -114°; C5-C6-C7-O8 -72°; C6-C7-N9-O10 174°; C7-N9-O10-H21 4°; hydrogen bond O10-H···O8 1.95 Å | 0.071 |

OCC(CO)CCl

| conformer | shape | ΔE (eV) |
| --- | --- | --- |
| 1 | H8-O1-C2-C3 -52°; O1-C2-C3-C4 74°; C2-C3-C4-O5 -59°; C3-C4-O5-H14 -173°; C2-C3-C6-Cl7 -169°; hydrogen bond O1-H···O5 2.01 Å | 0.000 |
| 2 | H8-O1-C2-C3 -50°; O1-C2-C3-C4 71°; C2-C3-C4-O5 -62°; C3-C4-O5-H14 -180°; C2-C3-C6-Cl7 -69°; hydrogen bond O1-H···O5 2.02 Å | 0.041 |
| 3 | H8-O1-C2-C3 172°; O1-C2-C3-C4 172°; C2-C3-C4-O5 174°; C3-C4-O5-H14 -81°; C2-C3-C6-Cl7 -71° | 0.057 |
| 4 | H8-O1-C2-C3 -171°; O1-C2-C3-C4 57°; C2-C3-C4-O5 -77°; C3-C4-O5-H14 52°; C2-C3-C6-Cl7 -65°; hydrogen bond O5-H···O1 2.01 Å | 0.061 |
| 5 | H8-O1-C2-C3 -178°; O1-C2-C3-C4 -56°; C2-C3-C4-O5 75°; C3-C4-O5-H14 -50°; C2-C3-C6-Cl7 -61°; hydrogen bond O5-H···O1 1.97 Å | 0.061 |

NC(=O)[C@H]1CCC[C@H]1C(=O)O

| conformer | shape | ΔE (eV) |
| --- | --- | --- |
| 1 | H12-N1-C2-O3 -11°; N1-C2-C4-C5 160°; C7-C8-C9-O10 150°; C8-C9-O11-H22 -177°; hydrogen bond N1-H···O10 2.13 Å | 0.000 |
| 2 | H12-N1-C2-O3 -6°; N1-C2-C4-C5 87°; C7-C8-C9-O10 -21°; C8-C9-O11-H22 179° | 0.037 |
| 3 | H12-N1-C2-O3 -1°; N1-C2-C4-C5 87°; C7-C8-C9-O10 -119°; C8-C9-O11-H22 8°; hydrogen bond O11-H···O3 1.75 Å | 0.079 |
| 4 | H12-N1-C2-O3 -9°; N1-C2-C4-C5 -169°; C7-C8-C9-O10 -125°; C8-C9-O11-H22 177° | 0.092 |